Computed vibrations (gas phase, harmonic)

OB(O)C[SiH2]Cc1ccccc1, C8H13BO2Si

Frequencies (harmonic, cm-1): 41, 54, 75, 80, 95, 140, 177, 263, 333, 340, 412, 435, 479, 490, 543, 577, 593, 627, 639, 651, 672, 708, 716, 770, 798, 810, 827, 837, 864, 894, 928, 971, 989, 1006, 1017, 1018, 1034, 1048, 1052, 1079, 1099, 1137, 1174, 1181, 1201, 1243, 1328, 1354, 1362, 1421, 1437, 1457, 1486, 1530, 1627, 1649, 2230, 2230, 3041, 3042, 3095, 3103, 3170, 3174, 3190, 3197, 3211, 3814, 3854
Zero-point energy: 521.1 kJ/mol
Entropy at 298.15 K (vibrations below 60 cm^-1 counted as 60): 467.6 J/(mol K)
Rotational constants (GHz): 1.109, 0.640, 0.493

OB(O)C[SiH2]c1ccc(Cl)cc1, C7H10BClO2Si

Frequencies (harmonic, cm-1): 18, 32, 47, 75, 111, 163, 170, 288, 310, 326, 349, 403, 432, 495, 522, 531, 536, 577, 638, 642, 685, 703, 731, 754, 802, 829, 834, 854, 876, 960, 972, 990, 1024, 1033, 1039, 1045, 1100, 1110, 1119, 1142, 1207, 1283, 1332, 1354, 1411, 1414, 1442, 1520, 1597, 1626, 2239, 2244, 3033, 3102, 3167, 3173, 3209, 3210, 3852, 3865
Zero-point energy: 422.0 kJ/mol
Entropy at 298.15 K (vibrations below 60 cm^-1 counted as 60): 474.5 J/(mol K)
Rotational constants (GHz): 1.489, 0.325, 0.291

OB(O)C[SiH2]c1ccc(F)cc1, C7H10BFO2Si

Frequencies (harmonic, cm-1): 14, 34, 50, 78, 117, 179, 184, 316, 351, 359, 407, 412, 432, 516, 525, 535, 577, 620, 639, 643, 687, 704, 733, 802, 830, 833, 841, 845, 878, 960, 966, 986, 1024, 1033, 1037, 1046, 1099, 1110, 1133, 1186, 1270, 1293, 1332, 1354, 1413, 1419, 1442, 1540, 1625, 1642, 2238, 2243, 3034, 3103, 3170, 3176, 3214, 3216, 3852, 3864
Zero-point energy: 425.6 kJ/mol
Entropy at 298.15 K (vibrations below 60 cm^-1 counted as 60): 464.5 J/(mol K)
Rotational constants (GHz): 1.583, 0.418, 0.368